# Calculated conformers (isolated molecules, atoms numbered as in the SMILES, hydrogens last, machine-learned potential, ±0.1 kcal/mol)

## C=CC/C(C)=C/[Si](C)(C)C

conformer  shape                                                  relative energy (kcal/mol)
1          C1-C2-C3-C4 116°; C2-C3-C4-C5 -70°; C4-C6-Si7-C8 179°  0.00
2          C1-C2-C3-C4 117°; C2-C3-C4-C5 168°; C4-C6-Si7-C8 -61°  0.21
3          C1-C2-C3-C4 14°; C2-C3-C4-C5 77°; C4-C6-Si7-C8 62°     0.47
4          C1-C2-C3-C4 120°; C2-C3-C4-C5 71°; C4-C6-Si7-C8 63°    0.84

## C=CC/C(C)=C\[Si](C)(C)C

conformer  shape                                                 relative energy (kcal/mol)
1          C1-C2-C3-C4 -118°; C2-C3-C4-C5 73°; C4-C6-Si7-C8 57°  0.00
2          C1-C2-C3-C4 16°; C2-C3-C4-C5 76°; C4-C6-Si7-C8 173°   0.32
3          C1-C2-C3-C4 11°; C2-C3-C4-C5 88°; C4-C6-Si7-C8 -136°  0.77
4          C1-C2-C3-C4 127°; C2-C3-C4-C5 65°; C4-C6-Si7-C8 -62°  1.00

## C=CC/C=C(/C)C#CC

conformer  shape                                 relative energy (kcal/mol)
1          C1-C2-C3-C4 -116°; C2-C3-C4-C5 -115°  0.00
2          C1-C2-C3-C4 -10°; C2-C3-C4-C5 115°    0.22
3          C1-C2-C3-C4 -10°; C2-C3-C4-C5 114°    0.22
4          C1-C2-C3-C4 119°; C2-C3-C4-C5 -117°   0.55
5          C1-C2-C3-C4 120°; C2-C3-C4-C5 -114°   0.56

## C=CC/C=C(/C)F

conformer  shape                                relative energy (kcal/mol)
1          C1-C2-C3-C4 116°; C2-C3-C4-C5 117°   0.00
2          C1-C2-C3-C4 -8°; C2-C3-C4-C5 117°    0.10
3          C1-C2-C3-C4 121°; C2-C3-C4-C5 -120°  0.53
4          C1-C2-C3-C4 122°; C2-C3-C4-C5 -1°    2.67

## C=CC/C=C(\C)F

conformer  shape                                relative energy (kcal/mol)
1          C1-C2-C3-C4 -10°; C2-C3-C4-C5 108°   0.00
2          C1-C2-C3-C4 118°; C2-C3-C4-C5 115°   0.17
3          C1-C2-C3-C4 -124°; C2-C3-C4-C5 109°  0.57
4          C1-C2-C3-C4 -125°; C2-C3-C4-C5 99°   0.60

## C=CC/C=C(/C)N

conformer  shape                                                    relative energy (kcal/mol)
1          C1-C2-C3-C4 -122°; C2-C3-C4-C5 71°; C4-C5-N7-H17 -31°    0.00
2          C1-C2-C3-C4 -1°; C2-C3-C4-C5 75°; C4-C5-N7-H17 -30°      0.08
3          C1-C2-C3-C4 -5°; C2-C3-C4-C5 79°; C4-C5-N7-H17 145°      0.65
4          C1-C2-C3-C4 -119°; C2-C3-C4-C5 -116°; C4-C5-N7-H17 -21°  1.23